Calculated positions (bohr) and forces (hartree/bohr, ±0.00018), distorted molecules. Atoms in the order of the SMILES, hydrogens last

CSc1ccc(CC(=O)O)cc1

Energy above the relaxed shape: 0.0138 hartree

atom x y z Fx Fy Fz
C1 6.934 1.888 -3.086 -0.0146 0.0229 0.0175
S2 4.648 -0.057 -4.619 0.0000 -0.0049 -0.0091
C3 2.290 -0.528 -2.334 0.0305 0.0329 0.0189
C4 2.415 0.540 0.096 0.0009 -0.0007 0.0112
C5 0.432 0.107 1.800 -0.0063 -0.0037 -0.0049
C6 -1.738 -1.314 1.156 0.0327 -0.0007 -0.0410
C7 -3.837 -1.751 2.929 -0.0056 0.0235 0.0368
C8 -5.826 0.367 2.619 0.0640 -0.0022 0.0434
O9 -7.720 0.194 1.524 -0.0575 -0.0049 -0.0362
O10 -5.087 2.512 3.850 0.0055 -0.0090 -0.0026
C11 -1.820 -2.288 -1.365 0.0329 0.0291 0.0358
C12 0.205 -1.832 -3.017 -0.0465 -0.0338 -0.0142
H13 8.408 2.270 -4.450 0.0022 -0.0016 -0.0012
H14 6.093 3.737 -2.448 0.0073 -0.0171 -0.0100
H15 7.678 0.985 -1.401 0.0049 -0.0033 -0.0016
H16 4.066 1.659 0.746 -0.0154 -0.0105 -0.0075
H17 0.552 0.907 3.678 0.0005 0.0003 0.0005
H18 -3.085 -1.657 4.952 -0.0133 -0.0040 -0.0270
H19 -4.797 -3.509 2.573 -0.0018 -0.0063 0.0005
H20 -6.344 3.769 3.502 -0.0047 0.0038 -0.0013
H21 -3.386 -3.370 -1.894 -0.0201 -0.0143 -0.0120
H22 0.025 -2.657 -4.901 0.0046 0.0044 0.0038

CP(C)[C@H](Cl)CS(C)(=O)=O

Energy above the relaxed shape: 0.0443 hartree

atom x y z Fx Fy Fz
C1 3.122 2.754 -2.847 -0.0258 0.0279 -0.0167
P2 1.156 0.036 -3.643 0.0368 -0.0152 -0.0077
C3 -1.091 1.468 -5.696 -0.0340 0.0104 -0.0054
C4 -0.584 -0.369 -0.741 -0.0244 -0.0581 0.0023
Cl5 -2.286 2.252 0.199 -0.0158 0.0213 0.0136
C6 0.991 -1.491 1.374 0.0787 0.0613 -0.0111
S7 -0.475 -3.089 3.728 0.0079 -0.0914 0.0671
C8 -2.091 -1.023 5.737 0.0730 0.0388 0.0203
O9 1.455 -4.334 5.353 -0.0249 0.0354 -0.0356
O10 -2.323 -4.821 2.692 0.0031 0.0180 -0.0091
H11 1.956 4.352 -2.123 0.0058 -0.0087 -0.0083
H12 4.155 3.396 -4.526 -0.0048 -0.0023 0.0022
H13 4.472 2.412 -1.452 0.0229 -0.0133 0.0231
H14 -2.592 0.003 -6.116 0.0164 0.0188 -0.0001
H15 -2.010 3.100 -4.699 0.0060 -0.0125 -0.0134
H16 -0.187 2.149 -7.468 -0.0066 -0.0080 0.0128
H17 -1.961 -2.004 -1.034 0.0082 0.0246 -0.0071
H18 2.088 0.155 2.374 -0.0188 -0.0283 -0.0143
H19 2.624 -2.685 0.621 -0.0283 0.0064 0.0098
H20 -2.759 -2.241 7.186 -0.0058 -0.0098 0.0128
H21 -3.545 -0.151 4.732 -0.0219 0.0196 -0.0115
H22 -0.489 0.415 6.619 -0.0477 -0.0349 -0.0238